Calculated conformers of O=C(CB(O)O)SCCO (gas phase, atoms numbered as in the SMILES, hydrogens last, from a machine-learned potential, ±0.1 kcal/mol):

conformer,shape,ΔE (kcal/mol)
1,O1-C2-C3-B4 -44°; C2-C3-B4-O5 27°; C3-B4-O5-H13 -2°; C3-B4-O6-H14 -178°; O1-C2-S7-C8 0°; hydrogen bond O5-H···O1 1.97 Å,0.00
2,O1-C2-C3-B4 -84°; C2-C3-B4-O5 -3°; C3-B4-O5-H13 180°; C3-B4-O6-H14 -1°; O1-C2-S7-C8 5°,4.70
3,O1-C2-C3-B4 -47°; C2-C3-B4-O5 -153°; C3-B4-O5-H13 -178°; C3-B4-O6-H14 -2°; O1-C2-S7-C8 -177°; hydrogen bond O6-H···O1 1.96 Å,5.26